**Reaction thermochemistry (computed, isolated molecules, 298.15 K, ±0.8 kcal/mol)**

reaction: reaction enthalpy (kcal/mol)
SN1CCN(Cl)CC1 + chlorine, ClCl -> SN1CCN(Cl)CC1Cl + hydrogen chloride, Cl: -33.6
SN1CCN(Cl)CC1 + chlorine, ClCl -> SN1CCN(Cl)C(Cl)C1 + hydrogen chloride, Cl: -30.2
SN1CCN(S)CC1 + chlorine, ClCl -> SN1CCN(S)C(Cl)C1 + hydrogen chloride, Cl: -30.7
c1ccc(CN2CCN(C3CC3)CC2)cc1 + chlorine, ClCl -> ClC1(N2CCN(Cc3ccccc3)CC2)CC1 + hydrogen chloride, Cl: -33.3
c1ccc(CN2CCN(C3CC3)CC2)cc1 + hydrogen, [H][H] -> CC(C)N1CCN(Cc2ccccc2)CC1: -30.0
c1ccc(N2CCN(C3CC3)CC2)cc1 + chlorine, ClCl -> ClC1CN(c2ccccc2)CCN1C1CC1 + hydrogen chloride, Cl: -29.9
c1ccc(N2CCN(C3CC3)CC2)cc1 + nitric acid, O[N+](=O)[O-] -> O=[N+]([O-])c1ccccc1N1CCN(C2CC2)CC1 + water, O: -25.3
c1ccc(N2CCN(c3ccccc3)CC2)cc1 + chlorine, ClCl -> ClC1CN(c2ccccc2)CCN1c1ccccc1 + hydrogen chloride, Cl: -35.2
c1ccc(N2CCN(c3ccccc3)CC2)cc1 + chlorine, ClCl -> Clc1cccc(N2CCN(c3ccccc3)CC2)c1 + hydrogen chloride, Cl: -30.1
BrC1CN(Br)CCO1 -> BrN1C=COCC1 + hydrogen bromide, Br: 13.4
BrC1CN(Br)CCO1 + chlorine, ClCl -> ClC1COC(Br)CN1Br + hydrogen chloride, Cl: -33.0